Calculated electron affinities of radicals (gas phase, 298.15 K, ±1.9 kJ/mol):

{"radical": "CSN1CCC([NH])C1", "anion": "CSN1CCC([NH-])C1", "electron_affinity_kj_per_mol": 105.2}